**Bond lengths and angles, computed (isolated molecules, atoms numbered as in the SMILES, hydrogens last)**

C=C[C@@H]1C=C1COC

bond	length (Å)
C1=C2	1.334
C2-C3	1.478
C3-C4	1.510
C4=C5	1.293
C5-C6	1.479
C6-O7	1.406
O7-C8	1.413
C5-C3	1.512

angle	value (degrees)
C1-C2-C3	124.3
C2-C3-C4	120.6
C2-C3-C5	120.4
C4-C3-C5	50.7
C3-C4-C5	64.8
C4-C5-C6	152.6
C4-C5-C3	64.6
C6-C5-C3	142.8
C5-C6-O7	114.0
C6-O7-C8	112.2

C=C[C@@H]1C=C1N(C)C

bond	length (Å)
C1=C2	1.334
C2-C3	1.480
C3-C4	1.524
C4=C5	1.301
C5-N6	1.355
N6-C7	1.451
N6-C8	1.449
C5-C3	1.491

angle	value (degrees)
C1-C2-C3	124.3
C2-C3-C4	120.9
C2-C3-C5	120.6
C4-C3-C5	51.1
C3-C4-C5	63.1
C4-C5-N6	152.2
C4-C5-C3	65.8
N6-C5-C3	141.7
C5-N6-C7	116.9
C5-N6-C8	115.9
C7-N6-C8	115.3

C=C[C@@H]1C=C1Oc1ccccc1

bond	length (Å)
C1=C2	1.334
C2-C3	1.480
C3-C4	1.538
C4=C5	1.290
C5-O6	1.336
O6-C7	1.386
C7:C8	1.389
C8:C9	1.388
C9:C10	1.392
C10:C11	1.389
C11:C12	1.392
C5-C3	1.491
C12:C7	1.387

angle	value (degrees)
C1-C2-C3	124.0
C2-C3-C4	120.0
C2-C3-C5	121.7
C4-C3-C5	50.4
C3-C4-C5	62.9
C4-C5-O6	145.8
C4-C5-C3	66.7
O6-C5-C3	147.4
C5-O6-C7	119.4
O6-C7-C8	115.1
O6-C7-C12	123.5
C8-C7-C12	121.3
C7-C8-C9	119.3
C8-C9-C10	120.3

C=CCC1=C[C@@H]1C(F)(F)F

bond	length (Å)
C1=C2	1.331
C2-C3	1.498
C3-C4	1.479
C4=C5	1.294
C5-C6	1.498
C6-C7	1.499
C7-F8	1.342
C7-F9	1.337
C7-F10	1.344
C6-C4	1.497

angle	value (degrees)
C1-C2-C3	123.8
C2-C3-C4	112.2
C3-C4-C5	151.9
C3-C4-C6	143.6
C5-C4-C6	64.4
C4-C5-C6	64.4
C5-C6-C7	120.3
C5-C6-C4	51.2
C7-C6-C4	120.0
C6-C7-F8	111.7
C6-C7-F9	112.5
C6-C7-F10	111.4
F8-C7-F9	107.3
F8-C7-F10	106.5

C=CCC1=C[C@@H]1C1CC1

bond	length (Å)
C1=C2	1.331
C2-C3	1.498
C3-C4	1.481
C4=C5	1.296
C5-C6	1.508
C6-C7	1.499
C7-C8	1.498
C8-C9	1.505
C6-C4	1.504
C9-C7	1.505

angle	value (degrees)
C1-C2-C3	124.1
C2-C3-C4	112.3
C3-C4-C5	150.4
C3-C4-C6	144.9
C5-C4-C6	64.7
C4-C5-C6	64.3
C5-C6-C7	122.1
C5-C6-C4	51.0
C7-C6-C4	121.4
C6-C7-C8	119.8
C6-C7-C9	119.0
C8-C7-C9	60.1
C7-C8-C9	60.2
C8-C9-C7	59.7

C=CCC1=C[C@@H]1N

bond	length (Å)
C1=C2	1.331
C2-C3	1.503
C3-C4	1.482
C4=C5	1.304
C5-C6	1.502
C6-N7	1.450
C6-C4	1.485

angle	value (degrees)
C1-C2-C3	123.8
C2-C3-C4	110.9
C3-C4-C5	151.2
C3-C4-C6	143.7
C5-C4-C6	64.8
C4-C5-C6	63.4
C5-C6-N7	123.3
C5-C6-C4	51.8
N7-C6-C4	119.6